**Bond dissociation enthalpies, calculated (isolated molecules, 298.15 K, some bonds left out, ±0.5 kcal/mol)**

**CN(C)CNCC#N**

bond  radicals formed        bond dissociation enthalpy (kcal/mol)
C-C   [CH2]NCN(C)C + [C]#N   111.6
N-H   CN(C)C[N]CC#N + [H]    97.1
C-H   [CH2]N(C)CNCC#N + [H]  92.3
C-H   CN(C)[CH]NCC#N + [H]   92.3
C-H   CN(C)CN[CH]C#N + [H]   82.7
C-N   [CH2]N(C)C + N#CC[NH]  79.4
C-N   [CH3] + C[N]CNCC#N     78.2
C-N   C[N]C + [CH2]NCC#N     75.8
C-N   CN(C)C[NH] + [CH2]C#N  74.8

**CN(C)c1cc(O)on1**

bond  radicals formed            bond dissociation enthalpy (kcal/mol)
C-H   CN(C)c1[c]c(O)on1 + [H]    121.7
C-O   CN(C)c1c[c]on1 + [OH]      118.5
C-N   C[N]C + Oc1c[c]no1         102.5
C-H   [CH2]N(C)c1cc(O)on1 + [H]  92.1
O-H   CN(C)c1cc([O])on1 + [H]    76.4
C-N   [CH3] + C[N]c1cc(O)on1     75.8

**CCC1C=N1**

bond  radicals formed     bond dissociation enthalpy (kcal/mol)
C-H   CC[C]1C=N1 + [H]    101.8
C-H   [CH2]CC1C=N1 + [H]  101.7
C-H   CCC1[C]=N1 + [H]    97.7
C-C   [CH2]C + [CH]1C=N1  93.5

**N#CCNC[N+](=O)[O-]**

bond  radicals formed               bond dissociation enthalpy (kcal/mol)
C-C   [C]#N + [CH2]NC[N+](=O)[O-]   111.4
N-H   N#CC[N]C[N+](=O)[O-] + [H]    103.5
C-N   N#CC[NH] + [CH2][N+](=O)[O-]  87.5
C-H   N#CCN[CH][N+](=O)[O-] + [H]   87.5
C-H   N#C[CH]NC[N+](=O)[O-] + [H]   85.3
C-N   [CH2]C#N + [NH]C[N+](=O)[O-]  75.3
C-N   [CH2]NCC#N + O=[N+][O-]       57.0

**CC(=[N+]=[N-])C1CCC1**

bond  radicals formed                 bond dissociation enthalpy (kcal/mol)
C-H   CC(=[N+]=[N-])C1[CH]CC1 + [H]   100.6
C-H   CC(=[N+]=[N-])C1C[CH]C1 + [H]   100.3
C-C   [CH3] + [N-]=[N+]=[C]C1CCC1     84.7
C-H   [CH2]C(=[N+]=[N-])C1CCC1 + [H]  72.5
C-H   CC(=[N+]=[N-])[C]1CCC1 + [H]    69.8

**CSCSCC(C)(C)C**

bond  radicals formed          bond dissociation enthalpy (kcal/mol)
C-H   [CH2]C(C)(C)CSCSC + [H]  102.3
C-H   [CH2]SCSCC(C)(C)C + [H]  94.5
C-H   CSCS[CH]C(C)(C)C + [H]   93.9
C-H   CS[CH]SCC(C)(C)C + [H]   90.0
C-C   CSCSC[C](C)C + [CH3]     85.3
C-C   [CH2]SCSC + C[C](C)C     80.3
C-S   CSC[S] + [CH2]C(C)(C)C   75.0
C-S   [CH3] + CC(C)(C)CSC[S]   73.9
C-S   C[S] + [CH2]SCC(C)(C)C   66.7
C-S   [CH2]SC + CC(C)(C)C[S]   66.4